Isomers, computed (gas phase, 298.15 K)

C8H14O3 (±0.9 kJ/mol):

| isomer | relative enthalpy (kJ/mol) |
| --- | --- |
| CO[C@@H]1CCC[C@@H](C(=O)O)C1 | 0 |
| CO[C@@H]1CCC[C@H](C(=O)O)C1 | 2 |

C5H10ClNO2 (±1.7 kJ/mol):

| isomer | relative enthalpy (kJ/mol) |
| --- | --- |
| CN(C)COC(=O)CCl | 49 |
| NCCC(=O)OCCCl | 0 |
| CN(C)CC(=O)OCCl | 65 |

C9H15NO3 (±1 kJ/mol):

| isomer | relative enthalpy (kJ/mol) |
| --- | --- |
| COC(=O)C/C(=N\CC1CC1)OC | 0 |
| COC(=O)C/C(=N/CC1CC1)OC | 17 |

C13H15F (±3 kJ/mol):

| isomer | relative enthalpy (kJ/mol) |
| --- | --- |
| CC/C=C(/c1ccc(F)cc1)C1CC1 | 75 |
| Fc1ccc([C@@H]2CC[C@H]2C2CC2)cc1 | 97 |
| C=CC[C@@H]1CC[C@H]1c1ccc(F)cc1 | 71 |
| C=C[C@@H]1CC[C@H](c2ccc(F)cc2)C1 | 0 |

C10H12FNO2S (±1 kJ/mol):

| isomer | relative enthalpy (kJ/mol) |
| --- | --- |
| NS(=O)(=O)[C@@H]1Cc2ccccc2[C@H](F)C1 | 5 |
| NS(=O)(=O)[C@@H]1Cc2ccccc2[C@@H](F)C1 | 0 |

C13H12N2O (±3 kJ/mol):

| isomer | relative enthalpy (kJ/mol) |
| --- | --- |
| NC(=O)c1cncc(Cc2ccccc2)c1 | 0 |
| CC#Cc1cc(-c2ccc(OC)cc2)[nH]n1 | 275 |
| NC(=O)c1ccc2ccc(C3CC3)cc2n1 | 28 |
| C=Cc1ccc2ccc(NC(C)=O)nc2c1 | 1 |
| C=C(C)c1ccnc(Oc2ccccc2)n1 | 108 |
| CC(=O)Nc1cccc(-c2ccncc2)c1 | 1 |
| NC(=O)c1ccc2ccc(C3CC3)nc2c1 | 33 |
| C=Cc1ccc2ccc(NC(C)=O)cc2n1 | 23 |

C9H15BN4O3 (±1.1 kJ/mol):

| isomer | relative enthalpy (kJ/mol) |
| --- | --- |
| C[C@@H](CO)[C@@H]1CNc2nnc(B(O)O)nc2C1 | 0 |
| C[C@@H](CO)[C@H]1CNc2nnc(B(O)O)nc2C1 | 0 |

C13H13FO (±3 kJ/mol):

| isomer | relative enthalpy (kJ/mol) |
| --- | --- |
| CO[C@H]1C=C[C@@H](c2ccc(F)cc2)C=C1 | 87 |
| CC(=O)CC=C=CCc1ccc(F)cc1 | 104 |
| CC#CC[C@@H](CC=O)c1ccc(F)cc1 | 123 |
| COc1ccc([C@H]2C=C[C@@H](F)C=C2)cc1 | 75 |
| Fc1ccc(CCCc2ccco2)cc1 | 0 |
| CC#C[C@@H](CC=O)Cc1ccc(F)cc1 | 122 |